**Computed geometry of COC(=O)c1nnc([C@](C)(C(C)C)[N@]2C[C@H]2O)[nH]1, C11H18N4O3 (gas phase, Å, at the energy minimum)**

Rotational constants (GHz): 0.723, 0.241, 0.213

36
C11H18N4O3
C -4.7027 -2.3094 2.6730
O -3.4876 -2.3909 1.9159
C -2.9715 -1.2163 1.5856
O -3.4415 -0.1392 1.8719
C -1.7269 -1.3363 0.8081
N -1.1046 -2.4178 0.4061
N 0.0001 -2.0021 -0.2980
C 0.0048 -0.6848 -0.2901
C 1.0429 0.2121 -0.9009
C 1.5292 -0.4167 -2.2051
C 2.2320 0.4251 0.0764
C 3.1005 -0.8196 0.2295
C 1.7807 0.9088 1.4505
N 0.3900 1.5302 -1.0383
C -0.4154 1.8771 -2.2266
C 0.9002 2.5020 -1.9571
O 1.0631 3.8003 -1.5056
N -1.0667 -0.2243 0.3938
H -5.4655 -1.7862 2.1032
H -4.9939 -3.3362 2.8562
H -4.5280 -1.7836 3.6075
H 0.7431 -0.4353 -2.9569
H 2.3914 0.1209 -2.5984
H 1.8146 -1.4482 -2.0213
H 2.8317 1.2164 -0.3859
H 3.6013 -1.0933 -0.6964
H 3.8686 -0.6340 0.9795
H 2.5029 -1.6708 0.5572
H 2.6508 1.1821 2.0459
H 1.1287 1.7768 1.3819
H 1.2531 0.1170 1.9855
H -0.4860 1.1713 -3.0430
H -1.3215 2.4235 -2.0036
H 1.7249 2.2281 -2.6005
H 0.4734 3.9171 -0.7559
H -1.3163 0.7364 0.5560